## Bonds broken and formed (computed, isolated molecules, 298.15 K, bond dissociation enthalpies in kJ/mol, from a machine-learned potential, ±2 kJ/mol)

C=Cc1cc(SC)ccc1N + hydrogen sulfide, S → C=Cc1cc(S)ccc1N + methanethiol, CS; broken C-S in C=Cc1cc(SC)ccc1N 363, S-H in hydrogen sulfide, S 380; formed C-S in C=Cc1cc(S)ccc1N 369, S-H in methanethiol, CS 360; ΔH 743 - 729 = 14 kJ/mol